Computed conformers (gas phase, atoms numbered as in the SMILES, hydrogens last, ±0.1 kcal/mol)

**COc1ccc(C[C@H](F)[C@H]2[C@@H](S(N)(=O)=O)CN[C@H]2C)s1**

{"conformer": "1", "shape": "C1-O2-C3-C4 2°; C5-C6-C7-C8 -112°; C6-C7-C8-F9 -69°; C7-C8-C10-C11 173°; C10-C11-S12-N13 -82°", "energy_above_the_lowest_kcal_per_mol": 0.00}
{"conformer": "2", "shape": "C1-O2-C3-C4 -177°; C5-C6-C7-C8 -113°; C6-C7-C8-F9 -179°; C7-C8-C10-C11 56°; C10-C11-S12-N13 47°", "energy_above_the_lowest_kcal_per_mol": 0.12}
{"conformer": "3", "shape": "C1-O2-C3-C4 -1°; C5-C6-C7-C8 -112°; C6-C7-C8-F9 -173°; C7-C8-C10-C11 77°; C10-C11-S12-N13 -173°", "energy_above_the_lowest_kcal_per_mol": 0.49}
{"conformer": "4", "shape": "C1-O2-C3-C4 0°; C5-C6-C7-C8 -121°; C6-C7-C8-F9 -72°; C7-C8-C10-C11 168°; C10-C11-S12-N13 -170°", "energy_above_the_lowest_kcal_per_mol": 1.16}
{"conformer": "5", "shape": "C1-O2-C3-C4 -179°; C5-C6-C7-C8 35°; C6-C7-C8-F9 -69°; C7-C8-C10-C11 175°; C10-C11-S12-N13 -78°", "energy_above_the_lowest_kcal_per_mol": 1.64}

**COc1ccc(C[C@H](F)[C@@H]2[C@@H](C)NC[C@H]2S(N)(=O)=O)s1**

{"conformer": "1", "shape": "C1-O2-C3-C4 1°; C5-C6-C7-C8 -107°; C6-C7-C8-F9 -177°; C7-C8-C10-C11 45°; C14-C15-S16-N17 54°", "energy_above_the_lowest_kcal_per_mol": 0.00}
{"conformer": "2", "shape": "C1-O2-C3-C4 -1°; C5-C6-C7-C8 -120°; C6-C7-C8-F9 -69°; C7-C8-C10-C11 -175°; C14-C15-S16-N17 60°", "energy_above_the_lowest_kcal_per_mol": 0.31}
{"conformer": "3", "shape": "C1-O2-C3-C4 162°; C5-C6-C7-C8 -109°; C6-C7-C8-F9 -177°; C7-C8-C10-C11 45°; C14-C15-S16-N17 56°", "energy_above_the_lowest_kcal_per_mol": 2.12}
{"conformer": "4", "shape": "C1-O2-C3-C4 0°; C5-C6-C7-C8 105°; C6-C7-C8-F9 -62°; C7-C8-C10-C11 -178°; C14-C15-S16-N17 -175°", "energy_above_the_lowest_kcal_per_mol": 2.19}
{"conformer": "5", "shape": "C1-O2-C3-C4 176°; C5-C6-C7-C8 92°; C6-C7-C8-F9 -63°; C7-C8-C10-C11 -173°; C14-C15-S16-N17 69°", "energy_above_the_lowest_kcal_per_mol": 2.20}

**COc1ccc(CCC[C@H]2CC[C@@H]3CC[C@H]3C2)cc1**

{"conformer": "1", "shape": "C1-O2-C3-C4 0°; C5-C6-C7-C8 116°; C6-C7-C8-C9 -56°; C7-C8-C9-C10 -57°; C8-C9-C10-C11 177°; C9 on C10 equatorial; C14 on C13 equatorial; C15 on C16 equatorial", "energy_above_the_lowest_kcal_per_mol": 0.00}
{"conformer": "2", "shape": "C1-O2-C3-C4 -179°; C5-C6-C7-C8 63°; C6-C7-C8-C9 56°; C7-C8-C9-C10 57°; C8-C9-C10-C11 58°; C9 on C10 equatorial; C14 on C13 equatorial; C15 on C16 equatorial", "energy_above_the_lowest_kcal_per_mol": 0.15}
{"conformer": "3", "shape": "C1-O2-C3-C4 -179°; C5-C6-C7-C8 -72°; C6-C7-C8-C9 -63°; C7-C8-C9-C10 175°; C8-C9-C10-C11 63°; C9 on C10 equatorial; C14 on C13 equatorial; C15 on C16 equatorial", "energy_above_the_lowest_kcal_per_mol": 0.30}
{"conformer": "4", "shape": "C1-O2-C3-C4 0°; C5-C6-C7-C8 91°; C6-C7-C8-C9 180°; C7-C8-C9-C10 -176°; C8-C9-C10-C11 173°; C9 on C10 equatorial; C14 on C13 equatorial; C15 on C16 equatorial", "energy_above_the_lowest_kcal_per_mol": 0.31}
{"conformer": "5", "shape": "C1-O2-C3-C4 180°; C5-C6-C7-C8 -89°; C6-C7-C8-C9 -176°; C7-C8-C9-C10 -60°; C8-C9-C10-C11 178°; C9 on C10 equatorial; C14 on C13 equatorial; C15 on C16 equatorial", "energy_above_the_lowest_kcal_per_mol": 0.47}

**COc1ccc(CCC[C@H]2CC[C@@H]3CC[C@@H]3C2)cc1**

{"conformer": "1", "shape": "C1-O2-C3-C4 -180°; C5-C6-C7-C8 -72°; C6-C7-C8-C9 -63°; C7-C8-C9-C10 -175°; C8-C9-C10-C11 175°", "energy_above_the_lowest_kcal_per_mol": 0.00}
{"conformer": "2", "shape": "C1-O2-C3-C4 180°; C5-C6-C7-C8 103°; C6-C7-C8-C9 -64°; C7-C8-C9-C10 -176°; C8-C9-C10-C11 175°", "energy_above_the_lowest_kcal_per_mol": 0.10}
{"conformer": "3", "shape": "C1-O2-C3-C4 -179°; C5-C6-C7-C8 -87°; C6-C7-C8-C9 -179°; C7-C8-C9-C10 176°; C8-C9-C10-C11 68°", "energy_above_the_lowest_kcal_per_mol": 0.25}
{"conformer": "4", "shape": "C1-O2-C3-C4 -1°; C5-C6-C7-C8 -151°; C6-C7-C8-C9 170°; C7-C8-C9-C10 57°; C8-C9-C10-C11 59°", "energy_above_the_lowest_kcal_per_mol": 1.60}
{"conformer": "5", "shape": "C1-O2-C3-C4 179°; C5-C6-C7-C8 75°; C6-C7-C8-C9 -176°; C7-C8-C9-C10 98°; C8-C9-C10-C11 177°", "energy_above_the_lowest_kcal_per_mol": 2.12}

**COc1ccc(CN)c(/C=N/c2cnns2)c1**

{"conformer": "1", "shape": "C1-O2-C3-C4 -179°; C5-C6-C7-N8 -114°; C6-C7-N8-H25 175°; C6-C9-C10-N11 -177°; C10-N11-C12-C13 -43°", "energy_above_the_lowest_kcal_per_mol": 0.00}
{"conformer": "2", "shape": "C1-O2-C3-C4 -1°; C5-C6-C7-N8 115°; C6-C7-N8-H25 -58°; C6-C9-C10-N11 174°; C10-N11-C12-C13 42°", "energy_above_the_lowest_kcal_per_mol": 0.90}
{"conformer": "3", "shape": "C1-O2-C3-C4 0°; C5-C6-C7-N8 103°; C6-C7-N8-H25 68°; C6-C9-C10-N11 11°; C10-N11-C12-C13 -46°", "energy_above_the_lowest_kcal_per_mol": 1.49}
{"conformer": "4", "shape": "C1-O2-C3-C4 180°; C5-C6-C7-N8 -99°; C6-C7-N8-H25 59°; C6-C9-C10-N11 -177°; C10-N11-C12-C13 -45°", "energy_above_the_lowest_kcal_per_mol": 1.98}

**COc1ccc(CO)c(C(C)C)n1**

{"conformer": "1", "shape": "C1-O2-C3-C4 180°; C5-C6-C7-O8 -112°; C6-C7-O8-H21 50°; C6-C9-C10-C11 -114°", "energy_above_the_lowest_kcal_per_mol": 0.00}
{"conformer": "2", "shape": "C1-O2-C3-C4 180°; C5-C6-C7-O8 -110°; C6-C7-O8-H21 -178°; C6-C9-C10-C11 130°", "energy_above_the_lowest_kcal_per_mol": 0.94}
{"conformer": "3", "shape": "C1-O2-C3-C4 -180°; C5-C6-C7-O8 -4°; C6-C7-O8-H21 180°; C6-C9-C10-C11 135°", "energy_above_the_lowest_kcal_per_mol": 1.30}
{"conformer": "4", "shape": "C1-O2-C3-C4 179°; C5-C6-C7-O8 9°; C6-C7-O8-H21 70°; C6-C9-C10-C11 -113°", "energy_above_the_lowest_kcal_per_mol": 1.36}